# Conformers, computed (gas phase, atoms numbered as in the SMILES, hydrogens last, ±0.1 kcal/mol)

## O=C(C[C@@H]1CO1)OC(F)(F)F

| conformer | shape | relative energy (kcal/mol) |
| --- | --- | --- |
| 1 | O1-C2-C3-C4 1°; C2-C3-C4-C5 -92°; O1-C2-O7-C8 0°; C2-O7-C8-F9 -61° | 0.00 |
| 2 | O1-C2-C3-C4 15°; C2-C3-C4-C5 150°; O1-C2-O7-C8 1°; C2-O7-C8-F9 61° | 0.14 |
| 3 | O1-C2-C3-C4 115°; C2-C3-C4-C5 -91°; O1-C2-O7-C8 -1°; C2-O7-C8-F9 62° | 0.55 |
| 4 | O1-C2-C3-C4 -76°; C2-C3-C4-C5 35°; O1-C2-O7-C8 3°; C2-O7-C8-F9 -63° | 0.69 |

16
O=C(C[C@@H]1CO1)OC(F)(F)F conformer 1, 0.00 kcal/mol
O 0.089 1.419 -0.545
C -0.487 0.501 -0.053
C 0.110 -0.646 0.705
C 1.599 -0.514 0.825
C 2.486 -1.126 -0.157
O 2.283 -1.727 1.128
O -1.863 0.340 -0.108
C -2.597 1.287 -0.773
F -2.467 2.486 -0.231
F -3.861 0.918 -0.683
F -2.268 1.359 -2.052
H -0.146 -1.574 0.191
H -0.364 -0.694 1.687
H 1.959 0.352 1.368
H 2.055 -1.671 -0.987
H 3.471 -0.710 -0.317

16
O=C(C[C@@H]1CO1)OC(F)(F)F conformer 2, 0.14 kcal/mol
O 0.928 -1.341 0.609
C -0.060 -0.699 0.450
C -0.152 0.757 0.094
C 1.161 1.288 -0.395
C 1.198 2.384 -1.359
O 1.442 1.035 -1.768
O -1.342 -1.208 0.603
C -1.472 -2.520 0.976
F -0.916 -2.758 2.152
F -0.952 -3.343 0.083
F -2.768 -2.759 1.067
H -0.479 1.289 0.992
H -0.925 0.891 -0.661
H 2.008 1.142 0.264
H 0.267 2.806 -1.715
H 2.062 3.035 -1.393

16
O=C(C[C@@H]1CO1)OC(F)(F)F conformer 3, 0.55 kcal/mol
O -1.956 0.504 -0.433
C -0.996 0.268 0.228
C -0.394 -1.073 0.524
C 0.986 -1.199 -0.073
C 1.162 -1.736 -1.420
O 1.435 -2.534 -0.261
O -0.232 1.252 0.846
C -0.596 2.560 0.667
F -1.804 2.809 1.142
F 0.279 3.290 1.336
F -0.555 2.915 -0.606
H -1.047 -1.834 0.106
H -0.337 -1.202 1.605
H 1.737 -0.524 0.319
H 0.287 -2.036 -1.982
H 2.033 -1.459 -1.997

16
O=C(C[C@@H]1CO1)OC(F)(F)F conformer 4, 0.69 kcal/mol
O -0.951 0.785 1.125
C -0.652 -0.176 0.486
C 0.553 -1.048 0.699
C 1.802 -0.365 0.193
C 2.015 1.077 0.275
O 1.642 0.451 -0.963
O -1.386 -0.641 -0.587
C -2.483 0.084 -0.976
F -3.403 0.137 -0.027
F -2.164 1.315 -1.331
F -2.994 -0.540 -2.022
H 0.417 -1.993 0.178
H 0.647 -1.238 1.767
H 2.677 -1.005 0.169
H 1.252 1.705 0.713
H 3.029 1.452 0.301

## O=C(C[C@@H]1CO1)c1ccc(C(F)(F)F)cc1

| conformer | shape | relative energy (kcal/mol) |
| --- | --- | --- |
| 1 | O1-C2-C3-C4 91°; C2-C3-C4-C5 158°; O1-C2-C7-C8 13°; C9-C10-C11-F12 177° | 0.00 |
| 2 | O1-C2-C3-C4 1°; C2-C3-C4-C5 -95°; O1-C2-C7-C8 -179°; C9-C10-C11-F12 33° | 0.17 |
| 3 | O1-C2-C3-C4 -86°; C2-C3-C4-C5 32°; O1-C2-C7-C8 163°; C9-C10-C11-F12 148° | 0.54 |
| 4 | O1-C2-C3-C4 10°; C2-C3-C4-C5 155°; O1-C2-C7-C8 -5°; C9-C10-C11-F12 89° | 0.72 |

## O=C(CCCO)c1ccc(Cl)cc1

| conformer | shape | relative energy (kcal/mol) |
| --- | --- | --- |
| 1 | O1-C2-C3-C4 2°; C2-C3-C4-C5 84°; C3-C4-C5-O6 -51°; C4-C5-O6-H20 -39°; O1-C2-C7-C8 180°; hydrogen bond O6-H···O1 2.11 Å | 0.00 |
| 2 | O1-C2-C3-C4 89°; C2-C3-C4-C5 -50°; C3-C4-C5-O6 -51°; C4-C5-O6-H20 78°; O1-C2-C7-C8 -175°; hydrogen bond O6-H···O1 2.15 Å | 0.01 |
| 3 | O1-C2-C3-C4 5°; C2-C3-C4-C5 72°; C3-C4-C5-O6 61°; C4-C5-O6-H20 -177°; O1-C2-C7-C8 179° | 0.45 |
| 4 | O1-C2-C3-C4 -5°; C2-C3-C4-C5 -74°; C3-C4-C5-O6 -60°; C4-C5-O6-H20 -69°; O1-C2-C7-C8 1° | 0.89 |
| 5 | O1-C2-C3-C4 1°; C2-C3-C4-C5 179°; C3-C4-C5-O6 -60°; C4-C5-O6-H20 -68°; O1-C2-C7-C8 -178° | 0.97 |

## O=C(CCCO)c1ccc(F)cc1

| conformer | shape | relative energy (kcal/mol) |
| --- | --- | --- |
| 1 | O1-C2-C3-C4 2°; C2-C3-C4-C5 84°; C3-C4-C5-O6 -51°; C4-C5-O6-H20 -38°; O1-C2-C7-C8 179°; hydrogen bond O6-H···O1 2.10 Å | 0.00 |
| 2 | O1-C2-C3-C4 4°; C2-C3-C4-C5 -178°; C3-C4-C5-O6 -59°; C4-C5-O6-H20 -176°; O1-C2-C7-C8 -180° | 0.92 |
| 3 | O1-C2-C3-C4 1°; C2-C3-C4-C5 179°; C3-C4-C5-O6 -60°; C4-C5-O6-H20 -67°; O1-C2-C7-C8 -179° | 1.01 |
| 4 | O1-C2-C3-C4 100°; C2-C3-C4-C5 168°; C3-C4-C5-O6 -65°; C4-C5-O6-H20 178°; O1-C2-C7-C8 0° | 1.11 |
| 5 | O1-C2-C3-C4 5°; C2-C3-C4-C5 74°; C3-C4-C5-O6 -180°; C4-C5-O6-H20 69°; O1-C2-C7-C8 -3° | 1.50 |